**Vibrations, computed (isolated molecules, harmonic)**

CC(C)(C)[C@@]12CCOCC[C@@H]1[C@@H]1CCC[C@H]1CC2, C17H30O:

Frequencies (harmonic, cm-1): 37, 76, 95, 112, 133, 172, 198, 238, 258, 282, 290, 296, 313, 317, 334, 353, 375, 383, 398, 404, 415, 423, 434, 466, 496, 520, 529, 557, 578, 622, 647, 694, 766, 771, 815, 843, 861, 879, 886, 910, 922, 942, 945, 949, 957, 963, 972, 983, 1008, 1017, 1033, 1042, 1053, 1061, 1077, 1080, 1090, 1112, 1122, 1142, 1146, 1161, 1176, 1185, 1205, 1233, 1237, 1239, 1250, 1255, 1260, 1275, 1281, 1296, 1312, 1322, 1322, 1327, 1331, 1337, 1353, 1358, 1374, 1384, 1388, 1393, 1397, 1401, 1404, 1408, 1412, 1428, 1432, 1476, 1484, 1491, 1493, 1497, 1499, 1500, 1501, 1503, 1509, 1512, 1521, 1523, 1529, 1535, 2963, 2989, 2991, 3026, 3028, 3031, 3032, 3036, 3037, 3043, 3047, 3051, 3058, 3063, 3072, 3082, 3087, 3090, 3091, 3092, 3095, 3096, 3102, 3105, 3106, 3111, 3116, 3124, 3125, 3141
Zero-point energy: 281.0 kcal/mol
Entropy at 298.15 K (vibrations below 60 cm^-1 counted as 60): 530.5 J/(mol K)
Rotational constants (GHz): 0.563, 0.381, 0.288

CC(C)(C)[C@@]12CCSC[C@@H]1CC[C@@H]2F, C12H21FS:

Frequencies (harmonic, cm-1): 92, 104, 132, 190, 195, 214, 230, 246, 255, 288, 298, 313, 329, 341, 370, 405, 413, 429, 453, 478, 489, 556, 617, 623, 676, 727, 765, 809, 826, 860, 881, 913, 947, 949, 955, 960, 972, 996, 1008, 1028, 1040, 1051, 1062, 1069, 1104, 1118, 1138, 1189, 1212, 1220, 1236, 1250, 1267, 1271, 1280, 1294, 1316, 1326, 1336, 1352, 1356, 1375, 1387, 1401, 1408, 1415, 1439, 1478, 1481, 1485, 1493, 1494, 1497, 1503, 1516, 1517, 1523, 1527, 3030, 3033, 3035, 3041, 3052, 3054, 3058, 3060, 3075, 3099, 3102, 3103, 3106, 3107, 3110, 3113, 3119, 3120, 3122, 3125, 3138
Zero-point energy: 196.6 kcal/mol
Entropy at 298.15 K (vibrations below 60 cm^-1 counted as 60): 473.0 J/(mol K)
Rotational constants (GHz): 0.834, 0.561, 0.491

CC(C)(C)[C@@]12CCSC[C@H]1CC[C@@H]2F, C12H21FS:

Frequencies (harmonic, cm-1): 68, 87, 137, 205, 232, 246, 252, 277, 300, 322, 327, 339, 355, 373, 383, 397, 407, 422, 447, 462, 497, 558, 613, 650, 674, 755, 770, 793, 809, 838, 893, 902, 933, 948, 949, 964, 974, 987, 1010, 1031, 1045, 1057, 1074, 1089, 1102, 1141, 1161, 1170, 1193, 1228, 1236, 1247, 1259, 1262, 1269, 1276, 1291, 1331, 1336, 1358, 1381, 1389, 1395, 1405, 1408, 1417, 1434, 1481, 1482, 1487, 1494, 1495, 1501, 1510, 1523, 1526, 1528, 1543, 3020, 3030, 3035, 3040, 3046, 3058, 3070, 3071, 3078, 3102, 3107, 3108, 3111, 3113, 3116, 3118, 3130, 3140, 3144, 3153, 3157
Zero-point energy: 197.4 kcal/mol
Entropy at 298.15 K (vibrations below 60 cm^-1 counted as 60): 468.1 J/(mol K)
Rotational constants (GHz): 0.779, 0.585, 0.500